**Bond strengths (calculated, isolated molecules, 298.15 K, machine-learned potential, ±0.5 kcal/mol)**

FCC1CCCC1:

bond: radicals formed | bond dissociation enthalpy (kcal/mol)
- C-F: [F] + [CH2]C1CCCC1 | 112.9
- C-C: [CH2]F + [CH]1CCCC1 | 88.4
- C-H: F[CH]C1CCCC1 + [H] | 99.5
- C-H: FC[C]1CCCC1 + [H] | 95.1
- C-H: FCC1[CH]CCC1 + [H] | 96.6
- C-H: FCC1C[CH]CC1 + [H] | 96.2

N#CC1CCC(Br)C1:

- C-C: [C]#N + BrC1C[CH]CC1 | 117.4
- C-Br: N#CC1C[CH]CC1 + [Br] | 68.6
- C-H: N#C[C]1CCC(Br)C1 + [H] | 88.7
- C-H: N#CC1[CH]CC(Br)C1 + [H] | 98.3
- C-H: N#CC1C[CH]C(Br)C1 + [H] | 94.3
- C-H: N#CC1CC[C](Br)C1 + [H] | 96.7
- C-H: N#CC1[CH]C(Br)CC1 + [H] | 96.0

N#CC1CCC(F)C1:

- C-C: [C]#N + FC1C[CH]CC1 | 117.3
- C-F: N#CC1C[CH]CC1 + [F] | 112.2
- C-H: N#C[C]1CCC(F)C1 + [H] | 88.5
- C-H: N#CC1[CH]CC(F)C1 + [H] | 98.0
- C-H: N#CC1C[CH]C(F)C1 + [H] | 97.9
- C-H: N#CC1CC[C](F)C1 + [H] | 99.3
- C-H: N#CC1[CH]C(F)CC1 + [H] | 99.6